Bonds broken and formed, calculated (gas phase, 298.15 K, bond dissociation enthalpies in kcal/mol, ±0.5 kcal/mol):

CCN1CCC(S)CC1 + OO -> O + OCCN1CCC(S)CC1: ΔH -62.9 kcal/mol
  broken: H-C in CCN1CCC(S)CC1 101.0, O-O in OO 50.1
  formed: H-O in O 118.6, C-O in OCCN1CCC(S)CC1 95.4

CN1CCC(CO)CC1 + F -> CF + OCC1CCNCC1: ΔH 11.5 kcal/mol
  broken: C-N in CN1CCC(CO)CC1 80.8, F-H in F 136.3
  formed: C-F in CF 110.3, N-H in OCC1CCNCC1 95.3

CN1CCC(N)CC1 + Cl -> CN1CCC(N)CC1Cl + [H][H]: ΔH 7.4 kcal/mol
  broken: C-H in CN1CCC(N)CC1 91.9, Cl-H in Cl 103.0
  formed: C-Cl in CN1CCC(N)CC1Cl 83.4, H-H in [H][H] 104.1